Enthalpies of homolysis (computed, isolated molecules, 298.15 K, ±2 kJ/mol):

Nc1ccc(-n2ccnn2)cc1:

{"bond": "C-H", "radicals_formed": "Nc1ccc(-n2[c]cnn2)cc1 + [H]", "enthalpy_of_homolysis_kj_per_mol": 502.9}
{"bond": "C-H", "radicals_formed": "Nc1ccc(-n2c[c]nn2)cc1 + [H]", "enthalpy_of_homolysis_kj_per_mol": 500.4}
{"bond": "C-H", "radicals_formed": "Nc1[c]cc(-n2ccnn2)cc1 + [H]", "enthalpy_of_homolysis_kj_per_mol": 475.9}
{"bond": "C-H", "radicals_formed": "Nc1c[c]c(-n2ccnn2)cc1 + [H]", "enthalpy_of_homolysis_kj_per_mol": 471.5}
{"bond": "C-N", "radicals_formed": "Nc1cc[c]cc1 + C1=CN=N[N]1", "enthalpy_of_homolysis_kj_per_mol": 459.4}
{"bond": "C-N", "radicals_formed": "[NH2] + [c]1ccc(-n2ccnn2)cc1", "enthalpy_of_homolysis_kj_per_mol": 438.8}
{"bond": "N-H", "radicals_formed": "[NH]c1ccc(-n2ccnn2)cc1 + [H]", "enthalpy_of_homolysis_kj_per_mol": 377.3}

Nn1ccnn1:

{"bond": "C-H", "radicals_formed": "Nn1[c]cnn1 + [H]", "enthalpy_of_homolysis_kj_per_mol": 510.8}
{"bond": "C-H", "radicals_formed": "Nn1c[c]nn1 + [H]", "enthalpy_of_homolysis_kj_per_mol": 498.7}
{"bond": "N-H", "radicals_formed": "[NH]n1ccnn1 + [H]", "enthalpy_of_homolysis_kj_per_mol": 365.7}
{"bond": "N-N", "radicals_formed": "[NH2] + C1=CN=N[N]1", "enthalpy_of_homolysis_kj_per_mol": 320.4}